Proton affinities of CC(C)CC(CC=O)Cc1ccccc1, calculated (isolated molecules, 298.15 K, from a machine-learned potential, ±0.03 eV)

| ion formed | atom | proton affinity (eV) |
| --- | --- | --- |
| CC(C)CC(CC=[OH+])Cc1ccccc1 | O | 8.778 |